Geometry (computed, gas phase, Å, at the energy minimum):

COC(=O)[C@@H]1CCC[C@@H]1Br, C7H11BrO2

Rotational constants (GHz): 1.277, 0.791, 0.594

21
C7H11BrO2
C -2.77 1.25 1.76
O -1.96 0.36 0.98
C -0.64 0.49 1.17
O -0.15 1.24 1.98
C 0.12 -0.44 0.26
C 1.64 -0.34 0.36
C 2.18 -0.68 -1.05
C 0.94 -1.03 -1.89
C -0.20 -0.27 -1.22
Br -0.10 1.63 -1.71
H -3.79 1.05 1.48
H -2.50 2.28 1.55
H -2.62 1.06 2.82
H -0.21 -1.46 0.51
H 1.91 0.68 0.64
H 2.03 -1.00 1.13
H 2.89 -1.51 -1.04
H 2.68 0.18 -1.48
H 1.04 -0.79 -2.95
H 0.70 -2.10 -1.80
H -1.20 -0.58 -1.50

C1N[C@@H]2CC[C@@H](S[C@@H]3CCS[C@H]4CCO[C@@H]4N3)C[C@H]2CO1, C15H26N2O2S2

Rotational constants (GHz): 0.440, 0.130, 0.129

47
C15H26N2O2S2
C 1.57 -2.20 -4.53
N 1.51 -2.69 -3.17
C 0.85 -1.74 -2.26
C 0.14 -2.48 -1.14
C -0.61 -1.52 -0.22
C -1.60 -0.68 -1.02
S -2.73 0.35 -0.05
C -1.76 1.28 1.17
C -0.65 2.16 0.56
C -0.27 3.36 1.43
S 1.06 3.11 2.64
C 0.76 1.41 3.12
C 1.43 1.03 4.44
C 0.60 -0.18 4.82
O -0.73 0.16 4.47
C -0.71 1.06 3.37
N -1.28 0.38 2.22
C -0.88 0.07 -2.14
C -0.13 -0.88 -3.06
C 0.63 -0.11 -4.15
O 1.78 -0.81 -4.61
H 0.64 -2.45 -5.05
H 2.39 -2.68 -5.05
H 2.45 -2.86 -2.84
H 1.59 -1.05 -1.82
H -0.56 -3.19 -1.60
H 0.86 -3.07 -0.57
H -1.14 -2.07 0.56
H 0.10 -0.86 0.29
H -2.32 -1.37 -1.49
H -2.53 1.97 1.55
H -1.05 2.55 -0.38
H 0.22 1.56 0.32
H -1.15 3.75 1.94
H 0.11 4.16 0.79
H 1.12 0.74 2.34
H 2.49 0.82 4.33
H 1.30 1.83 5.17
H 0.92 -1.07 4.26
H 0.61 -0.41 5.88
H -1.29 1.95 3.66
H -2.07 -0.17 2.54
H -0.17 0.78 -1.71
H -1.61 0.66 -2.72
H -0.85 -1.56 -3.53
H 0.99 0.84 -3.75
H -0.04 0.10 -4.99

C#CN1CC[C@@H](O)CC1=O, C7H9NO2

Rotational constants (GHz): 2.330, 1.094, 0.865

19
C7H9NO2
C 2.82 1.74 -1.53
C 1.96 1.14 -0.94
N 0.94 0.54 -0.28
C -0.38 1.16 -0.45
C -1.37 0.63 0.57
C -1.36 -0.88 0.57
O -1.69 -1.29 -0.75
C 0.01 -1.37 0.98
C 1.17 -0.72 0.25
O 2.25 -1.25 0.19
H 3.59 2.25 -2.05
H -0.74 0.96 -1.46
H -0.25 2.23 -0.34
H -1.13 0.99 1.57
H -2.37 1.00 0.31
H -2.11 -1.26 1.28
H -1.64 -2.25 -0.80
H 0.12 -2.44 0.84
H 0.17 -1.18 2.04

CSc1ccc2ncc3ncncc3c2n1, C11H8N4S

Rotational constants (GHz): 0.930, 0.344, 0.251

24
C11H8N4S
C -2.43 2.36 -1.85
S -3.29 1.86 -0.35
C -2.09 0.82 0.38
C -2.44 0.23 1.62
C -1.53 -0.60 2.23
C -0.29 -0.84 1.60
N 0.61 -1.68 2.22
C 1.75 -1.89 1.64
C 2.12 -1.30 0.38
N 3.33 -1.59 -0.15
C 3.60 -1.01 -1.30
N 2.80 -0.17 -2.01
C 1.62 0.10 -1.49
C 1.21 -0.45 -0.26
C -0.05 -0.21 0.38
N -0.94 0.61 -0.23
H -1.51 2.89 -1.60
H -2.21 1.50 -2.46
H -3.11 3.03 -2.37
H -3.40 0.44 2.07
H -1.74 -1.07 3.18
H 2.46 -2.55 2.12
H 4.56 -1.23 -1.74
H 0.97 0.76 -2.03

CSCNS(=O)(=O)C[N+](=O)[O-], C3H8N2O4S2

Rotational constants (GHz): 1.091, 0.728, 0.525

19
C3H8N2O4S2
C -2.31 -0.63 -1.05
S -1.30 0.80 -1.46
C -1.08 1.49 0.21
N -0.26 0.73 1.13
S 1.36 0.77 1.05
O 1.72 2.09 0.64
O 1.86 0.15 2.22
C 1.88 -0.26 -0.32
N 1.66 -1.70 -0.04
O 0.53 -2.03 0.30
O 2.60 -2.45 -0.18
H -3.23 -0.31 -0.55
H -1.76 -1.34 -0.45
H -2.58 -1.10 -2.00
H -2.06 1.60 0.66
H -0.64 2.47 0.08
H -0.60 -0.18 1.42
H 2.94 -0.10 -0.47
H 1.29 0.00 -1.20

CP(C)c1cc(OC(F)(F)F)cc(B(O)O)c1, C9H11BF3O3P

Rotational constants (GHz): 0.425, 0.303, 0.188

28
C9H11BF3O3P
C 1.77 1.77 -2.11
P 0.27 0.76 -2.46
C 1.08 -0.75 -3.08
C -0.15 0.29 -0.74
C 0.10 -0.98 -0.20
C -0.25 -1.23 1.12
O -0.04 -2.45 1.77
C 0.37 -3.53 1.08
F -0.44 -3.84 0.07
F 1.60 -3.37 0.57
F 0.40 -4.54 1.92
C -0.83 -0.26 1.92
C -1.10 1.01 1.40
B -1.78 2.08 2.31
O -2.24 3.28 1.85
O -1.93 1.80 3.63
C -0.76 1.26 0.06
H 1.48 2.67 -1.57
H 2.50 1.22 -1.53
H 2.21 2.08 -3.06
H 1.89 -1.10 -2.44
H 1.49 -0.52 -4.07
H 0.35 -1.56 -3.21
H 0.57 -1.74 -0.80
H -1.09 -0.50 2.94
H -2.15 3.41 0.91
H -2.37 2.51 4.10
H -0.96 2.22 -0.38